# Enthalpies of isomers (computed, gas phase, 298.15 K)

## C9H10O2 (±0.2 kcal/mol)

isomer	enthalpy above the lowest of these (kcal/mol)
C=CC[C@@H]1O[C@H]1c1ccco1	0.0
C=CC[C@@H]1O[C@@H]1c1ccco1	0.1

## C4H8FNO (±0.17 kcal/mol)

isomer	enthalpy above the lowest of these (kcal/mol)
COC[C@@H]1N[C@H]1F	0.0
COC[C@@H]1N[C@@H]1F	1.2

## C5H3F3N2O (±0.5 kcal/mol)

isomer	enthalpy above the lowest of these (kcal/mol)
Oc1ncc(C(F)(F)F)cn1	0.0
Oc1cnc(C(F)(F)F)cn1	6.2
O=Cc1nc(C(F)(F)F)c[nH]1	6.6
FC(F)(F)Oc1ncccn1	6.6
FC(F)(F)Oc1ccncn1	6.9
O=Cc1c[nH]c(C(F)(F)F)n1	10.4
Oc1cnc(C(F)(F)F)nc1	13.1
N#C[C@@H]1C(=O)N[C@H]1C(F)(F)F	19.0
O=Cc1cc(C(F)(F)F)n[nH]1	20.9
O=Cc1cc(C(F)(F)F)[nH]n1	22.6
N#CC[C@@H](C#N)OC(F)(F)F	24.8
N#C/C=N/C(=O)CC(F)(F)F	26.8

## C9H18OSSi (±0.2 kcal/mol)

isomer	enthalpy above the lowest of these (kcal/mol)
C=C[C@@H](S/C=C/CO)[Si](C)(C)C	0.0
C=C[C@@H](S/C=C\CO)[Si](C)(C)C	0.0